## Geometry and vibrations, computed (gas phase, Å, at the energy minimum)

### FC(F)(F)Oc1cccnc1OC(F)(F)F, C7H3F6NO2

19
FC(F)(F)Oc1cccnc1OC(F)(F)F C7H3F6NO2
F 0.1122 0.4608 -3.2067
C -0.3604 -0.2154 -0.5092
N -1.4620 0.3845 -0.8839
C -2.2091 0.9644 0.0659
C -0.7050 0.3040 1.7941
F 2.5923 0.5036 0.2131
H -2.5158 1.4247 2.1368
O 0.4449 -0.8399 -1.4215
F 3.3480 -1.0900 1.4526
F 2.2788 0.5584 2.3317
H -3.1089 1.4524 -0.2805
C 0.0722 -0.2801 0.8186
F -1.0184 -1.3616 -3.0288
C 0.1373 -0.7808 -2.7496
H -0.3917 0.2513 2.8260
C 2.3471 -0.2552 1.2755
F 1.0969 -1.4386 -3.3760
O 1.2191 -0.9918 1.1336
C -1.8777 0.9495 1.4081

Vibrational wavenumbers, cm⁻¹: 25, 41, 56, 68, 107, 134, 182, 209, 313, 321, 382, 404, 436, 475, 505, 527, 550, 568, 621, 628, 636, 660, 698, 723, 776, 811, 838, 860, 934, 963, 965, 996, 1084, 1128, 1210, 1215, 1231, 1255, 1263, 1281, 1289, 1304, 1317, 1345, 1494, 1499, 1644, 1645, 3197, 3215, 3228
Zero-point energy: 2.929 eV
Entropy at 298.15 K (vibrations below 60 cm^-1 counted as 60): 482.9 J/(mol K)
Rotational constants (GHz): 0.744, 0.421, 0.300

### FC(F)(F)Oc1ncccc1-c1ccncc1, C11H7F3N2O

24
FC(F)(F)Oc1ncccc1-c1ccncc1 C11H7F3N2O
N -2.5779 -0.3867 -0.0281
N 3.8328 0.7496 -0.2526
H 0.3130 -1.6095 2.1994
C 3.0327 0.3491 -1.2441
H 3.9550 1.1053 1.7677
F -2.7605 0.3414 -2.7078
O -1.0653 0.7944 -1.3223
F -2.9309 2.0247 -1.3767
C -0.2227 -0.4364 0.4977
C -2.0836 1.2894 -2.0786
C 1.9915 0.4082 1.2521
C -2.8134 -1.1865 1.0195
F -1.5169 2.0653 -2.9900
H 1.6189 0.4670 2.2654
H 1.1210 -0.3426 -1.9207
C 3.3017 0.7732 0.9712
C -1.8109 -1.6474 1.8523
C 1.1619 -0.0070 0.2112
C -1.3358 -0.0418 -0.2608
H -3.8477 -1.4557 1.1818
H -2.0421 -2.2937 2.6850
C -0.5028 -1.2611 1.5810
C 1.7083 -0.0307 -1.0707
H 3.4736 0.3316 -2.2321

Vibrational wavenumbers, cm⁻¹: 28, 48, 64, 79, 111, 151, 199, 230, 286, 325, 374, 385, 414, 435, 505, 542, 548, 584, 619, 628, 650, 677, 716, 757, 775, 781, 810, 845, 853, 885, 958, 970, 982, 998, 1005, 1009, 1037, 1094, 1098, 1110, 1139, 1220, 1244, 1248, 1256, 1261, 1271, 1281, 1322, 1335, 1359, 1438, 1473, 1491, 1537, 1595, 1627, 1642, 1654, 3173, 3179, 3191, 3195, 3197, 3217, 3221
Zero-point energy: 4.546 eV
Entropy at 298.15 K (vibrations below 60 cm^-1 counted as 60): 483.9 J/(mol K)
Rotational constants (GHz): 0.683, 0.364, 0.258